Acidities (computed, isolated molecules, 298.15 K, ±1.7 kJ/mol)

**O=CC(F)F**

{"ion_formed": "O=C[C-](F)F", "atom": "C", "deprotonation_enthalpy_kj_per_mol": 1524}

**O=CCC(=O)O**

{"ion_formed": "O=C[CH-]C(=O)O", "atom": "C", "deprotonation_enthalpy_kj_per_mol": 1372}
{"ion_formed": "O=CCC(=O)[O-]", "atom": "O", "deprotonation_enthalpy_kj_per_mol": 1399}